**Computed enthalpies of isomers (isolated molecules, 298.15 K)**

C12H16F3N5O2S (±1 kcal/mol):

| isomer | relative enthalpy (kcal/mol) |
| --- | --- |
| CS[C@H]1NCC[C@H]2O[C@H](/C=C/n3nnnc3OC(F)(F)F)C[C@H]21 | 64.7 |
| CN(COC(F)(F)F)[C@H]1Cc2cncnc2[C@@H](S)[C@@H](C(N)=O)N1 | 0.0 |

C10H10O5 (±0.7 kcal/mol):

| isomer | relative enthalpy (kcal/mol) |
| --- | --- |
| O=C(O)[C@H](O)C(=O)COc1ccccc1 | 19.8 |
| O=C(O)[C@H](O)C(=O)OCc1ccccc1 | 3.4 |
| CC(=O)OCOc1cccc(C(=O)O)c1 | 0.0 |

C6H11ClO (±0.18 kcal/mol):

| isomer | relative enthalpy (kcal/mol) |
| --- | --- |
| CC[C@H]1C[C@@H](Cl)CO1 | 0.5 |
| CC[C@H]1C[C@H](Cl)CO1 | 0.0 |

C11H23N (±0.2 kcal/mol):

| isomer | relative enthalpy (kcal/mol) |
| --- | --- |
| CN(C)[C@H]1CCC[C@H]1C(C)(C)C | 2.7 |
| CN(C)[C@H]1CCC[C@@H]1C(C)(C)C | 0.0 |

C5H10N2O2 (±0.4 kcal/mol):

| isomer | relative enthalpy (kcal/mol) |
| --- | --- |
| CC(=O)CCN(C)N=O | 40.0 |
| NCCN(C=O)CC=O | 0.0 |

C10H17NO4 (±0.2 kcal/mol):

| isomer | relative enthalpy (kcal/mol) |
| --- | --- |
| CO[C@H]1N[C@H]2[C@H]1C[C@@H](OCC=O)C[C@@H]2O | 8.5 |
| CO[C@H]1N[C@H]2[C@H]1C[C@@H](OCC=O)C[C@H]2O | 8.3 |
| CO[C@H]1N[C@H]2[C@H]1C[C@H](OCC=O)C[C@H]2O | 7.3 |
| CO[C@H]1N[C@@H]2[C@H]1C[C@H](OCC=O)C[C@H]2O | 0.0 |